# Deprotonation enthalpies (computed, gas phase, 298.15 K, ±0.02 eV)

## CCC1CCCC(CO)O1

| ion formed | atom | deprotonation enthalpy (eV) |
| --- | --- | --- |
| CCC1CCCC(C[O-])O1 | O | 16.282 |

## N#CCOC(=O)CC1CC1

| ion formed | atom | deprotonation enthalpy (eV) |
| --- | --- | --- |
| N#CCOC(=O)[CH-]C1CC1 | C | 15.470 |
| N#C[CH-]OC(=O)CC1CC1 | C | 15.815 |

## NCCC=CC1CC1

| ion formed | atom | deprotonation enthalpy (eV) |
| --- | --- | --- |
| [NH-]CCC=CC1CC1 | N | 17.171 |

## CC(=O)CN(C=O)COC(F)(F)F

| ion formed | atom | deprotonation enthalpy (eV) |
| --- | --- | --- |
| CC(=O)[CH-]N(C=O)COC(F)(F)F | C | 14.946 |
| [CH2-]C(=O)CN(C=O)COC(F)(F)F | C | 15.208 |

## C=CC(CC(C=C)C(C)C)C(=O)O

| ion formed | atom | deprotonation enthalpy (eV) |
| --- | --- | --- |
| C=CC(CC(C=C)C(C)C)C(=O)[O-] | O | 14.718 |
| C=C[C-](CC(C=C)C(C)C)C(=O)O | C | 15.164 |